## Enthalpies of homolysis (calculated, isolated molecules, 298.15 K, ±0.5 kcal/mol)

### O=C(O)c1ccnc(F)c1

bond: radicals formed; enthalpy of homolysis (kcal/mol)
- C-F: O=C(O)c1c[c]ncc1 + [F]; 126.2
- C-H: O=C(O)c1[c]c(F)ncc1 + [H]; 116.3
- C-H: O=C(O)c1[c]cnc(F)c1 + [H]; 116.1
- O-H: [O]C(=O)c1ccnc(F)c1 + [H]; 110.9
- C-O: O=[C]c1ccnc(F)c1 + [OH]; 110.5
- C-H: O=C(O)c1c[c]nc(F)c1 + [H]; 109.3
- C-C: O=[C]O + Fc1c[c]ccn1; 104.7

### O=C(O)c1ccnc(S)c1

- C-H: O=C(O)c1[c]cnc(S)c1 + [H]; 115.5
- C-H: O=C(O)c1[c]c(S)ncc1 + [H]; 114.8
- O-H: [O]C(=O)c1ccnc(S)c1 + [H]; 110.5
- C-O: O=[C]c1ccnc(S)c1 + [OH]; 110.3
- C-H: O=C(O)c1c[c]nc(S)c1 + [H]; 108.4
- C-C: O=[C]O + Sc1c[c]ccn1; 104.5
- S-H: O=C(O)c1ccnc([S])c1 + [H]; 86.7
- C-S: O=C(O)c1c[c]ncc1 + [SH]; 85.2